Geometry and vibrations of CS(=O)(=O)C/C=C/C(=O)CCc1ccccc1, C13H16O3S (computed, gas phase, Å, at the energy minimum)

Vibrational wavenumbers, cm⁻¹: 26, 39, 46, 48, 56, 84, 115, 134, 177, 199, 220, 236, 266, 306, 331, 346, 354, 410, 413, 463, 491, 507, 528, 540, 581, 628, 660, 713, 715, 755, 767, 778, 797, 851, 862, 920, 922, 964, 972, 981, 988, 989, 1006, 1006, 1019, 1027, 1050, 1089, 1103, 1145, 1171, 1179, 1180, 1200, 1220, 1232, 1260, 1264, 1313, 1323, 1331, 1354, 1355, 1373, 1379, 1384, 1448, 1457, 1460, 1485, 1489, 1499, 1533, 1631, 1652, 1688, 1725, 3052, 3058, 3059, 3065, 3105, 3123, 3129, 3162, 3164, 3166, 3175, 3175, 3185, 3195, 3198, 3209
Zero-point energy: 167.9 kcal/mol
Entropy at 298.15 K (vibrations below 60 cm^-1 counted as 60): 555.6 J/(mol K)
Rotational constants (GHz): 0.582, 0.336, 0.256

33
C13H16O3S
H -0.080 -0.888 1.780
H -3.123 -1.217 1.308
H -2.357 -0.979 2.893
C -0.963 -1.257 1.276
C 2.560 -1.267 -0.692
H -2.508 2.406 -0.087
O 0.345 -3.082 -1.493
H 2.339 0.734 1.137
O -1.242 1.561 2.318
H -3.254 0.828 -0.462
H 1.331 -0.262 -2.899
H -1.760 -2.386 -0.316
C 0.725 1.690 -2.233
H 1.252 2.925 0.876
H 0.245 3.562 -1.296
H 3.552 -1.149 -0.254
C 1.280 2.239 0.042
C 0.394 -2.490 -0.430
H 2.683 -1.746 -1.663
C 1.883 0.996 0.190
H 1.631 -1.766 1.201
C -2.266 -0.785 1.822
H -1.460 1.003 -0.421
C 1.917 0.084 -0.867
O -3.717 1.332 2.251
C 1.736 -2.197 0.207
H 0.279 1.956 -3.181
C -0.869 -2.046 0.200
H 2.251 -3.153 0.309
C -2.407 1.327 0.003
C 1.321 0.441 -2.076
S -2.424 0.994 1.734
C 0.707 2.592 -1.176